Computed conformers (isolated molecules, atoms numbered as in the SMILES, hydrogens last, from a machine-learned potential, ±0.004 eV):

ClCCC1CC1

| conformer | shape | relative energy (eV) |
| --- | --- | --- |
| 1 | Cl1-C2-C3-C4 -67°; C2-C3-C4-C5 -153° | 0.000 |
| 2 | Cl1-C2-C3-C4 180°; C2-C3-C4-C5 -152° | 0.001 |
| 3 | Cl1-C2-C3-C4 66°; C2-C3-C4-C5 -162° | 0.031 |
| 4 | Cl1-C2-C3-C4 -177°; C2-C3-C4-C5 47° | 0.103 |
| 5 | Cl1-C2-C3-C4 -71°; C2-C3-C4-C5 67° | 0.131 |

15
ClCCC1CC1 conformer 1, 0.000 eV
Cl 2.864 0.627 -0.718
C 1.829 -0.721 -0.152
C 0.422 -0.603 -0.702
C -0.322 0.589 -0.167
C -1.818 0.541 -0.084
C -0.991 0.478 1.173
H 1.834 -0.676 0.933
H 2.316 -1.634 -0.481
H -0.116 -1.514 -0.421
H 0.463 -0.576 -1.792
H 0.116 1.548 -0.406
H -2.305 -0.369 -0.407
H -2.371 1.446 -0.281
H -0.931 -0.474 1.682
H -0.990 1.339 1.823

15
ClCCC1CC1 conformer 2, 0.001 eV
Cl -0.129 0.473 -3.440
C -0.450 0.778 -1.708
C -0.157 -0.450 -0.872
C -0.418 -0.182 0.586
C 0.348 -0.947 1.624
C 0.639 0.511 1.399
H -1.494 1.072 -1.633
H 0.177 1.615 -1.414
H 0.888 -0.735 -1.010
H -0.765 -1.283 -1.227
H -1.443 0.059 0.836
H 1.076 -1.664 1.273
H -0.165 -1.226 2.532
H 1.562 0.762 0.896
H 0.330 1.214 2.158

15
ClCCC1CC1 conformer 3, 0.031 eV
Cl -1.963 1.777 0.589
C -0.952 0.731 1.632
C -0.332 -0.418 0.864
C 0.678 0.006 -0.167
C 1.060 -0.958 -1.254
C 0.243 0.261 -1.580
H -1.604 0.374 2.423
H -0.190 1.376 2.062
H -1.122 -1.002 0.385
H 0.145 -1.071 1.601
H 1.474 0.636 0.209
H 0.559 -1.916 -1.264
H 2.090 -0.982 -1.575
H -0.804 0.124 -1.802
H 0.720 1.062 -2.123

15
ClCCC1CC1 conformer 4, 0.103 eV
Cl -0.832 0.300 3.233
C -0.614 -0.188 1.527
C 0.487 0.629 0.882
C 0.693 0.344 -0.590
C -0.450 0.273 -1.560
C 0.334 -0.970 -1.227
H -1.576 -0.044 1.044
H -0.377 -1.247 1.544
H 1.414 0.434 1.422
H 0.259 1.688 1.017
H 1.589 0.806 -0.985
H -0.313 0.714 -2.535
H -1.455 0.346 -1.172
H -0.158 -1.717 -0.623
H 1.000 -1.368 -1.976

C=CCCc1cccc(C=C)c1

| conformer | shape | relative energy (eV) |
| --- | --- | --- |
| 1 | C1-C2-C3-C4 -117°; C2-C3-C4-C5 -62°; C3-C4-C5-C6 -80°; C8-C9-C10-C11 169° | 0.000 |
| 2 | C1-C2-C3-C4 118°; C2-C3-C4-C5 179°; C3-C4-C5-C6 -85°; C8-C9-C10-C11 -175° | 0.002 |
| 3 | C1-C2-C3-C4 -119°; C2-C3-C4-C5 -178°; C3-C4-C5-C6 -86°; C8-C9-C10-C11 -175° | 0.003 |
| 4 | C1-C2-C3-C4 -118°; C2-C3-C4-C5 -179°; C3-C4-C5-C6 -89°; C8-C9-C10-C11 6° | 0.003 |
| 5 | C1-C2-C3-C4 117°; C2-C3-C4-C5 178°; C3-C4-C5-C6 -90°; C8-C9-C10-C11 -6° | 0.003 |

C=CO[C@H](/C=C/O)C(=O)O

| conformer | shape | relative energy (eV) |
| --- | --- | --- |
| 1 | C1-C2-O3-C4 0°; C2-O3-C4-C5 -168°; O3-C4-C5-C6 -6°; C5-C6-O7-H17 1°; O3-C4-C8-O9 20° | 0.000 |
| 2 | C1-C2-O3-C4 1°; C2-O3-C4-C5 -80°; O3-C4-C5-C6 127°; C5-C6-O7-H17 -3°; O3-C4-C8-O9 179° | 0.004 |
| 3 | C1-C2-O3-C4 1°; C2-O3-C4-C5 -172°; O3-C4-C5-C6 123°; C5-C6-O7-H17 178°; O3-C4-C8-O9 34° | 0.009 |
| 4 | C1-C2-O3-C4 -1°; C2-O3-C4-C5 -167°; O3-C4-C5-C6 -118°; C5-C6-O7-H17 -1°; O3-C4-C8-O9 -146° | 0.016 |
| 5 | C1-C2-O3-C4 -171°; C2-O3-C4-C5 -70°; O3-C4-C5-C6 118°; C5-C6-O7-H17 -2°; O3-C4-C8-O9 179° | 0.023 |

18
C=CO[C@H](/C=C/O)C(=O)O conformer 1, 0.000 eV
C -0.188 -0.741 -2.660
C 0.779 -1.027 -1.791
O 0.918 -0.575 -0.516
C -0.078 0.294 -0.052
C 0.361 0.916 1.241
C 1.477 0.558 1.871
O 1.922 1.073 3.046
C -1.381 -0.462 0.193
O -1.495 -1.642 0.351
O -2.412 0.409 0.256
H -1.029 -0.102 -2.442
H -0.137 -1.185 -3.641
H 1.598 -1.684 -2.038
H -0.277 1.077 -0.791
H -0.301 1.668 1.653
H 2.147 -0.191 1.480
H 1.292 1.725 3.364
H -3.196 -0.111 0.474

18
C=CO[C@H](/C=C/O)C(=O)O conformer 2, 0.004 eV
C -0.653 0.786 -2.168
C -1.198 1.343 -1.090
O -0.807 1.214 0.210
C 0.336 0.405 0.497
C 0.008 -1.048 0.515
C 0.685 -1.926 -0.222
O 0.501 -3.266 -0.250
C 0.875 0.869 1.857
O 1.825 0.347 2.364
O 0.227 1.893 2.423
H -1.087 1.017 -3.127
H 0.183 0.109 -2.138
H -2.055 1.997 -1.151
H 1.127 0.612 -0.230
H -0.781 -1.367 1.186
H 1.483 -1.626 -0.887
H -0.179 -3.506 0.385
H -0.491 2.145 1.825

18
C=CO[C@H](/C=C/O)C(=O)O conformer 3, 0.009 eV
C 0.364 2.571 -0.892
C -0.163 2.347 0.312
O -0.419 1.150 0.900
C -0.056 0.006 0.158
C -0.590 -1.197 0.857
C -1.403 -2.047 0.235
O -1.870 -3.166 0.848
C 1.465 -0.110 0.079
O 2.231 0.214 0.940
O 1.840 -0.687 -1.080
H 0.490 3.594 -1.209
H 0.681 1.793 -1.569
H -0.458 3.152 0.968
H -0.453 0.064 -0.858
H -0.281 -1.367 1.879
H -1.720 -1.885 -0.789
H -2.456 -3.633 0.252
H 2.798 -0.798 -1.031

18
C=CO[C@H](/C=C/O)C(=O)O conformer 4, 0.016 eV
C -2.555 -0.698 -0.989
C -2.214 0.511 -0.543
O -1.079 0.873 0.111
C -0.149 -0.166 0.369
C 0.852 0.362 1.346
C 2.153 0.490 1.097
O 3.083 0.958 1.964
C 0.509 -0.682 -0.905
O 0.836 -1.827 -1.065
O 0.712 0.283 -1.811
H -1.940 -1.579 -0.889
H -3.505 -0.801 -1.488
H -2.853 1.372 -0.673
H -0.674 -1.022 0.800
H 0.447 0.655 2.308
H 2.606 0.217 0.155
H 2.652 1.201 2.788
H 1.116 -0.145 -2.577

C=CO[C@H](/C=C\O)C(=O)O

| conformer | shape | relative energy (eV) |
| --- | --- | --- |
| 1 | C1-C2-O3-C4 4°; C2-O3-C4-C5 -76°; O3-C4-C5-C6 176°; C5-C6-O7-H17 23°; O3-C4-C8-O9 -174°; hydrogen bond O7-H···O9 1.81 Å | 0.000 |
| 2 | C1-C2-O3-C4 -7°; C2-O3-C4-C5 -161°; O3-C4-C5-C6 174°; C5-C6-O7-H17 20°; O3-C4-C8-O9 -164°; hydrogen bond O7-H···O9 1.86 Å | 0.036 |
| 3 | C1-C2-O3-C4 0°; C2-O3-C4-C5 -172°; O3-C4-C5-C6 -32°; C5-C6-O7-H17 5°; O3-C4-C8-O9 -146° | 0.053 |
| 4 | C1-C2-O3-C4 0°; C2-O3-C4-C5 -73°; O3-C4-C5-C6 -53°; C5-C6-O7-H17 -9°; O3-C4-C8-O9 41°; hydrogen bond O7-H···O9 1.97 Å | 0.068 |
| 5 | C1-C2-O3-C4 3°; C2-O3-C4-C5 -76°; O3-C4-C5-C6 171°; C5-C6-O7-H17 23°; O3-C4-C8-O9 -165°; hydrogen bond O7-H···O9 1.87 Å | 0.076 |

18
C=CO[C@H](/C=C\O)C(=O)O conformer 1, 0.000 eV
C 1.669 1.837 -0.575
C 0.496 1.825 -1.201
O -0.563 0.998 -0.954
C -0.442 0.099 0.139
C 0.445 -1.069 -0.203
C 0.798 -2.038 0.648
O 0.379 -2.194 1.918
C -1.853 -0.346 0.505
O -2.054 -1.036 1.474
O -2.835 0.064 -0.285
H 2.398 2.569 -0.882
H 1.935 1.145 0.208
H 0.255 2.502 -2.006
H -0.062 0.638 1.014
H 0.844 -1.084 -1.205
H 1.505 -2.799 0.348
H -0.476 -1.740 2.025
H -2.441 0.628 -0.967

18
C=CO[C@H](/C=C\O)C(=O)O conformer 2, 0.036 eV
C 0.637 2.452 -0.799
C -0.069 1.647 -1.588
O -0.459 0.360 -1.331
C 0.071 -0.233 -0.157
C -0.085 -1.721 -0.287
C 0.415 -2.603 0.585
O 1.067 -2.331 1.732
C -0.658 0.252 1.093
O -0.181 0.099 2.190
O -1.859 0.790 0.915
H 0.858 3.445 -1.155
H 0.999 2.177 0.180
H -0.434 1.955 -2.556
H 1.123 0.039 -0.039
H -0.607 -2.077 -1.161
H 0.336 -3.664 0.400
H 0.871 -1.422 2.016
H -2.026 0.834 -0.037

18
C=CO[C@H](/C=C\O)C(=O)O conformer 3, 0.053 eV
C 2.066 -1.171 1.119
C 1.940 0.022 0.541
O 0.916 0.457 -0.248
C -0.139 -0.464 -0.476
C -1.069 0.098 -1.511
C -1.329 1.398 -1.689
O -0.799 2.441 -1.023
C -0.936 -0.736 0.795
O -1.435 -1.798 1.057
O -1.071 0.365 1.549
H 1.339 -1.964 1.041
H 2.952 -1.354 1.706
H 2.681 0.799 0.646
H 0.264 -1.422 -0.806
H -1.595 -0.613 -2.129
H -2.029 1.718 -2.447
H -0.125 2.103 -0.421
H -1.630 0.120 2.297

18
C=CO[C@H](/C=C\O)C(=O)O conformer 4, 0.068 eV
C -1.533 1.701 -1.293
C -1.933 0.711 -0.497
O -1.196 0.004 0.399
C 0.177 0.353 0.504
C 0.998 -0.100 -0.673
C 1.015 -1.362 -1.125
O 0.375 -2.427 -0.621
C 0.664 -0.368 1.744
O 0.346 -1.492 2.041
O 1.537 0.364 2.444
H -0.516 2.055 -1.345
H -2.266 2.165 -1.933
H -2.955 0.361 -0.484
H 0.281 1.428 0.654
H 1.583 0.632 -1.208
H 1.581 -1.618 -2.010
H -0.016 -2.210 0.240
H 1.857 -0.196 3.163

C=C/C=C(/CC)C(=O)Cl

| conformer | shape | relative energy (eV) |
| --- | --- | --- |
| 1 | C1-C2-C3-C4 179°; C3-C4-C5-C6 -117°; C3-C4-C7-O8 34° | 0.000 |
| 2 | C1-C2-C3-C4 179°; C3-C4-C5-C6 7°; C3-C4-C7-O8 -27° | 0.026 |
| 3 | C1-C2-C3-C4 179°; C3-C4-C5-C6 -119°; C3-C4-C7-O8 -133° | 0.076 |
| 4 | C1-C2-C3-C4 -43°; C3-C4-C5-C6 123°; C3-C4-C7-O8 -62° | 0.198 |
| 5 | C1-C2-C3-C4 -40°; C3-C4-C5-C6 -109°; C3-C4-C7-O8 107° | 0.223 |

18
C=C/C=C(/CC)C(=O)Cl conformer 1, 0.000 eV
C -0.807 -0.047 3.301
C -0.257 0.466 2.193
C -0.509 -0.122 0.891
C -0.059 0.279 -0.317
C -0.440 -0.438 -1.582
C 0.763 -1.057 -2.289
C 0.838 1.456 -0.399
O 1.656 1.807 0.388
Cl 0.577 2.445 -1.877
H -1.445 -0.920 3.257
H -0.629 0.391 4.271
H 0.388 1.330 2.256
H -1.177 -0.978 0.894
H -0.947 0.250 -2.257
H -1.155 -1.217 -1.319
H 0.449 -1.581 -3.190
H 1.482 -0.293 -2.582
H 1.270 -1.769 -1.639

18
C=C/C=C(/CC)C(=O)Cl conformer 2, 0.026 eV
C -2.472 1.911 0.367
C -1.674 1.209 -0.450
C -0.563 0.439 0.078
C 0.325 -0.332 -0.588
C 1.466 -1.044 0.092
C 1.458 -0.969 1.610
C 0.179 -0.493 -2.055
O -0.813 -0.411 -2.703
Cl 1.726 -0.848 -2.897
H -2.317 1.910 1.438
H -3.296 2.493 -0.018
H -1.852 1.209 -1.514
H -0.426 0.526 1.149
H 2.406 -0.642 -0.288
H 1.453 -2.091 -0.221
H 2.288 -1.550 2.008
H 0.536 -1.372 2.029
H 1.574 0.055 1.963

18
C=C/C=C(/CC)C(=O)Cl conformer 3, 0.076 eV
C 3.009 -0.272 1.554
C 1.969 -0.704 0.829
C 0.949 0.209 0.349
C -0.136 -0.060 -0.400
C -1.058 1.014 -0.911
C -2.485 0.858 -0.391
C -0.499 -1.417 -0.885
O -0.816 -1.679 -1.999
Cl -0.569 -2.690 0.370
H 3.114 0.773 1.814
H 3.774 -0.952 1.900
H 1.891 -1.753 0.582
H 1.116 1.255 0.590
H -1.062 0.980 -2.002
H -0.653 1.982 -0.615
H -3.127 1.637 -0.798
H -2.906 -0.104 -0.683
H -2.511 0.924 0.696

18
C=C/C=C(/CC)C(=O)Cl conformer 4, 0.198 eV
C -2.588 0.369 1.436
C -1.366 0.202 1.946
C -0.120 0.471 1.223
C 0.159 0.151 -0.048
C 1.435 0.538 -0.744
C 2.192 -0.669 -1.293
C -0.795 -0.662 -0.850
O -1.169 -1.765 -0.649
Cl -1.343 0.216 -2.328
H -2.737 0.734 0.429
H -3.469 0.152 2.022
H -1.261 -0.115 2.977
H 0.654 0.996 1.773
H 2.054 1.082 -0.031
H 1.200 1.224 -1.560
H 1.594 -1.208 -2.028
H 3.112 -0.353 -1.782
H 2.447 -1.362 -0.494

COc1ccc(C(=O)/C=C\[C@H](O)[N+](=O)[O-])cc1

| conformer | shape | relative energy (eV) |
| --- | --- | --- |
| 1 | C1-O2-C3-C4 -1°; C5-C6-C7-O8 167°; C6-C7-C9-C10 152°; C9-C10-C11-O12 49°; C10-C11-O12-H26 -43°; hydrogen bond O12-H···O8 1.70 Å | 0.000 |
| 2 | C1-O2-C3-C4 180°; C5-C6-C7-O8 169°; C6-C7-C9-C10 153°; C9-C10-C11-O12 48°; C10-C11-O12-H26 -43°; hydrogen bond O12-H···O8 1.70 Å | 0.001 |
| 3 | C1-O2-C3-C4 2°; C5-C6-C7-O8 -165°; C6-C7-C9-C10 -162°; C9-C10-C11-O12 13°; C10-C11-O12-H26 -42°; hydrogen bond O12-H···O8 1.70 Å | 0.007 |
| 4 | C1-O2-C3-C4 1°; C5-C6-C7-O8 -166°; C6-C7-C9-C10 -168°; C9-C10-C11-O12 18°; C10-C11-O12-H26 -43°; hydrogen bond O12-H···O8 1.69 Å | 0.008 |